## Acidities, computed (isolated molecules, 298.15 K, machine-learned potential, ±0.6 kcal/mol)

### NS(=O)(=O)C1CCCNC1CCc1ccco1

ion formed: atom; deprotonation enthalpy (kcal/mol)
[NH-]S(=O)(=O)C1CCCNC1CCc1ccco1: N; 338.8
NS(=O)(=O)[C-]1CCCNC1CCc1ccco1: C; 365.6

### NCC1COO1

[NH-]CC1COO1: N; 385.2

### CN(C)CC(N)(C#N)c1ccccc1

CN(C)CC([NH-])(C#N)c1ccccc1: N; 373.0

### NCN1C=CCC1

[NH-]CN1C=CCC1: N; 387.4

### COC(=O)c1cc(CCCCC2CCCC2C(=O)OC)cs1

COC(=O)c1cc(CCCCC2CCC[C-]2C(=O)OC)cs1: C; 361.0

### Oc1ccc(C2CC2)cn1

[O-]c1ccc(C2CC2)cn1: O; 348.4

### CC(=O)Oc1cccc(NC(=O)CC=O)c1

CC(=O)Oc1cccc(NC(=O)[CH-]C=O)c1: C; 327.3
CC(=O)Oc1cccc([N-]C(=O)CC=O)c1: N; 336.6
[CH2-]C(=O)Oc1cccc(NC(=O)CC=O)c1: C; 357.3

### CC(=O)c1ccc2cccc(S)c2c1

CC(=O)c1ccc2cccc([S-])c2c1: S; 328.2
[CH2-]C(=O)c1ccc2cccc(S)c2c1: C; 358.0